Conformers (calculated, isolated molecules, atoms numbered as in the SMILES, hydrogens last, from a machine-learned potential, ±0.1 kcal/mol):

C=C(C)/C=C(\C(N)=O)C1CC1

conformer	shape	energy above the lowest (kcal/mol)
1	C1-C2-C4-C5 -42°; C4-C5-C6-N7 -58°; C5-C6-N7-H18 21°; C4-C5-C9-C10 -32°	0.00
2	C1-C2-C4-C5 -81°; C4-C5-C6-N7 150°; C5-C6-N7-H18 -178°; C4-C5-C9-C10 -92°	0.06
3	C1-C2-C4-C5 60°; C4-C5-C6-N7 -133°; C5-C6-N7-H18 -11°; C4-C5-C9-C10 -111°	1.57

CC(=O)O/C=C/C=N/S(C)(=O)=O

conformer	shape	energy above the lowest (kcal/mol)
1	C1-C2-O4-C5 179°; C2-O4-C5-C6 180°; C5-C6-C7-N8 -180°; C7-N8-S9-C10 128°	0.00
2	C1-C2-O4-C5 180°; C2-O4-C5-C6 -180°; C5-C6-C7-N8 180°; C7-N8-S9-C10 180°	1.30
3	C1-C2-O4-C5 -180°; C2-O4-C5-C6 -179°; C5-C6-C7-N8 0°; C7-N8-S9-C10 -180°	3.96

CC(=O)O/C=C/C=N\S(C)(=O)=O

conformer	shape	energy above the lowest (kcal/mol)
1	C1-C2-O4-C5 -180°; C2-O4-C5-C6 -180°; C5-C6-C7-N8 180°; C7-N8-S9-C10 -180°	0.00
2	C1-C2-O4-C5 -179°; C2-O4-C5-C6 2°; C5-C6-C7-N8 -179°; C7-N8-S9-C10 -180°	4.10

C=C/C=C(\C(=O)C(N)=O)c1ccc(Cl)cc1

conformer	shape	energy above the lowest (kcal/mol)
1	C1-C2-C3-C4 -179°; C3-C4-C5-O6 -43°; C4-C5-C7-N8 164°; C5-C7-N8-H21 10°; C3-C4-C10-C11 -40°	0.00
2	C1-C2-C3-C4 178°; C3-C4-C5-O6 70°; C4-C5-C7-N8 -175°; C5-C7-N8-H21 -176°; C3-C4-C10-C11 -45°	2.06